## Computed conformers of CNC(=O)c1cn[nH]c1C(F)F (isolated molecules, atoms numbered as in the SMILES, hydrogens last, ±0.1 kcal/mol)

conformer	shape	energy above the lowest (kcal/mol)
1	C1-N2-C3-O4 -3°; N2-C3-C5-C6 10°; N8-C9-C10-F11 -93°	0.00
2	C1-N2-C3-O4 5°; N2-C3-C5-C6 159°; N8-C9-C10-F11 -109°	1.50
3	C1-N2-C3-O4 171°; N2-C3-C5-C6 -23°; N8-C9-C10-F11 102°	3.58
4	C1-N2-C3-O4 -5°; N2-C3-C5-C6 16°; N8-C9-C10-F11 113°	6.29